**Bond lengths and angles, calculated (gas phase, atoms numbered as in the SMILES, hydrogens last)**

**OC[C@H]1CCN[C@]23S[C@H](Cc4ccccc4)C[C@@H]2C[C@H]3C1**

bond	length (Å)
O1-C2	1.423
C2-C3	1.517
C3-C4	1.549
C4-C5	1.549
C5-N6	1.490
N6-C7	1.433
C7-S8	1.866
S8-C9	1.876
C9-C10	1.537
C10-C11	1.504
C11:C12	1.396
C12:C13	1.392
C13:C14	1.390
C14:C15	1.391
C15:C16	1.390
C9-C17	1.560
C17-C18	1.505
C18-C19	1.541
C19-C20	1.568
C20-C21	1.506
C21-C3	1.545
C18-C7	1.526
C20-C7	1.562
C16:C11	1.397
O1-H22	0.958
C2-H23	1.094
C2-H24	1.096
C3-H25	1.096
C4-H26	1.092
C4-H27	1.092
C5-H28	1.090
C5-H29	1.094
N6-H30	1.012
C9-H31	1.090
C10-H32	1.094
C10-H33	1.091
C12-H34	1.083
C13-H35	1.081
C14-H36	1.081
C15-H37	1.081
C16-H38	1.081
C17-H39	1.090
C17-H40	1.090
C18-H41	1.094
C19-H42	1.088
C19-H43	1.087
C20-H44	1.087
C21-H45	1.094
C21-H46	1.092

angle	value (degrees)
O1-C2-C3	109.0
C2-C3-C4	109.6
C2-C3-C21	109.5
C4-C3-C21	116.9
C3-C4-C5	120.0
C4-C5-N6	118.3
C5-N6-C7	109.4
N6-C7-S8	111.0
N6-C7-C18	122.9
N6-C7-C20	104.2
S8-C7-C18	98.1
S8-C7-C20	133.1
C18-C7-C20	87.5
C7-S8-C9	89.7

**OC[C@H]1CCN[C@]23S[C@H](Cc4ccccc4)C[C@@H]2C[C@@H]3C1**

bond	length (Å)
O1-C2	1.421
C2-C3	1.522
C3-C4	1.528
C4-C5	1.526
C5-N6	1.466
N6-C7	1.448
C7-S8	1.838
S8-C9	1.877
C9-C10	1.537
C10-C11	1.504
C11:C12	1.397
C12:C13	1.391
C13:C14	1.391
C14:C15	1.390
C15:C16	1.391
C9-C17	1.560
C17-C18	1.508
C18-C19	1.545
C19-C20	1.572
C20-C21	1.520
C21-C3	1.526
C18-C7	1.519
C20-C7	1.557
C16:C11	1.397
O1-H22	0.959
C2-H23	1.091
C2-H24	1.095
C3-H25	1.094
C4-H26	1.096
C4-H27	1.092
C5-H28	1.096
C5-H29	1.090
N6-H30	1.012
C9-H31	1.090
C10-H32	1.094
C10-H33	1.091
C12-H34	1.081
C13-H35	1.081
C14-H36	1.081
C15-H37	1.081
C16-H38	1.083
C17-H39	1.090
C17-H40	1.090
C18-H41	1.093
C19-H42	1.085
C19-H43	1.087
C20-H44	1.091
C21-H45	1.093
C21-H46	1.096

angle	value (degrees)
O1-C2-C3	113.4
C2-C3-C4	109.0
C2-C3-C21	110.6
C4-C3-C21	113.4
C3-C4-C5	113.7
C4-C5-N6	112.2
C5-N6-C7	111.9
N6-C7-S8	112.0
N6-C7-C18	113.1
N6-C7-C20	108.6
S8-C7-C18	101.7
S8-C7-C20	130.8
C18-C7-C20	86.5
C7-S8-C9	89.6

**CCc1coc(Br)n1**

bond	length (Å)
C1-C2	1.526
C2-C3	1.487
C3:C4	1.350
C4:O5	1.377
O5:C6	1.344
C6-Br7	1.850
C6:N8	1.284
N8:C3	1.400
C1-H9	1.089
C1-H10	1.088
C1-H11	1.088
C2-H12	1.091
C2-H13	1.090
C4-H14	1.073

angle	value (degrees)
C1-C2-C3	112.0
C2-C3-C4	130.3
C2-C3-N8	121.2
C4-C3-N8	108.5
C3-C4-O5	108.5
C4-O5-C6	103.2
O5-C6-Br7	116.6
O5-C6-N8	116.1
Br7-C6-N8	127.3
C6-N8-C3	103.7

**NC[C@@H]1CC[C@H](Br)CC1**

bond	length (Å)
N1-C2	1.463
C2-C3	1.521
C3-C4	1.527
C4-C5	1.524
C5-C6	1.518
C6-Br7	1.971
C6-C8	1.518
C8-C9	1.524
C9-C3	1.527
N1-H10	1.011
N1-H11	1.011
C2-H12	1.091
C2-H13	1.098
C3-H14	1.096
C4-H15	1.092
C4-H16	1.093
C5-H17	1.089
C5-H18	1.095
C6-H19	1.086
C8-H20	1.095
C8-H21	1.089
C9-H22	1.094
C9-H23	1.091

angle	value (degrees)
N1-C2-C3	111.5
C2-C3-C4	110.4
C2-C3-C9	111.7
C4-C3-C9	110.2
C3-C4-C5	111.8
C4-C5-C6	112.4
C5-C6-Br7	109.9
C5-C6-C8	111.9
Br7-C6-C8	109.9
C6-C8-C9	112.6
C8-C9-C3	111.7